# Proton affinities (computed, gas phase, 298.15 K, from a machine-learned potential, ±0.03 eV)

## C=CCC([SiH3])=NO

| ion formed | atom | proton affinity (eV) |
| --- | --- | --- |
| C=CCC([SiH3])=[NH+]O | N | 9.081 |

## C#CCC(C=C)CC(C=C)Oc1ccccc1

| ion formed | atom | proton affinity (eV) |
| --- | --- | --- |
| C#CCC(C=C)CC(C=C)[OH+]c1ccccc1 | O | 8.807 |

## C#CCC(C=C)CC(C=C)c1ccc(C#N)cc1

| ion formed | atom | proton affinity (eV) |
| --- | --- | --- |
| C#CCC(C=C)CC(C=C)c1ccc(C#[NH+])cc1 | N | 8.618 |